# Bond lengths and angles, calculated (gas phase, atoms numbered as in the SMILES, hydrogens last)

## C=C(CO/C=C\CCO)Oc1ccccc1

bond,length (Å)
C1=C2,1.333
C2-C3,1.494
C3-O4,1.428
O4-C5,1.373
C5=C6,1.331
C6-C7,1.501
C7-C8,1.519
C8-O9,1.418
C2-O10,1.368
O10-C11,1.388
C11:C12,1.389
C12:C13,1.390
C13:C14,1.392
C14:C15,1.390
C15:C16,1.392
C16:C11,1.385

angle,value (degrees)
C1-C2-C3,124.0
C1-C2-O10,125.9
C3-C2-O10,110.0
C2-C3-O4,110.6
C3-O4-C5,115.0
O4-C5-C6,124.5
C5-C6-C7,130.8
C6-C7-C8,117.7
C7-C8-O9,112.9
C2-O10-C11,117.1
O10-C11-C12,119.5
O10-C11-C16,118.7
C12-C11-C16,121.8
C11-C12-C13,118.6

## C=C(CO/C=C/CCO)[Si](C)(C)C

bond,length (Å)
C1=C2,1.338
C2-C3,1.500
C3-O4,1.425
O4-C5,1.354
C5=C6,1.338
C6-C7,1.499
C7-C8,1.524
C8-O9,1.415
C2-Si10,1.881
Si10-C11,1.868
Si10-C12,1.869
Si10-C13,1.865

angle,value (degrees)
C1-C2-C3,119.0
C1-C2-Si10,122.6
C3-C2-Si10,118.4
C2-C3-O4,108.2
C3-O4-C5,116.2
O4-C5-C6,128.1
C5-C6-C7,121.6
C6-C7-C8,111.4
C7-C8-O9,111.8
C2-Si10-C11,108.7
C2-Si10-C12,107.6
C2-Si10-C13,110.6
C11-Si10-C12,110.3
C11-Si10-C13,109.4

## C=C(CO/C=C/CCl)SC

bond,length (Å)
C1=C2,1.337
C2-C3,1.507
C3-O4,1.419
O4-C5,1.352
C5=C6,1.335
C6-C7,1.482
C7-Cl8,1.806
C2-S9,1.757
S9-C10,1.804

angle,value (degrees)
C1-C2-C3,121.2
C1-C2-S9,119.9
C3-C2-S9,118.8
C2-C3-O4,114.2
C3-O4-C5,117.3
O4-C5-C6,128.4
C5-C6-C7,119.9
C6-C7-Cl8,111.4
C2-S9-C10,101.8

## C=C(CO/C=C\CCl)SC

bond,length (Å)
C1=C2,1.338
C2-C3,1.504
C3-O4,1.422
O4-C5,1.357
C5=C6,1.334
C6-C7,1.483
C7-Cl8,1.809
C2-S9,1.756
S9-C10,1.803

angle,value (degrees)
C1-C2-C3,120.7
C1-C2-S9,119.9
C3-C2-S9,119.4
C2-C3-O4,113.9
C3-O4-C5,115.4
O4-C5-C6,120.8
C5-C6-C7,122.2
C6-C7-Cl8,111.4
C2-S9-C10,102.8